Calculated positions (Å), a relaxed molecule. Atoms in the order of the SMILES, hydrogens last

atom x y z
N1 0.490 -0.671 3.844
C2 0.562 -1.373 2.927
C3 0.672 -2.249 1.772
N4 -0.035 -2.153 0.721
C5 -1.028 -1.084 0.633
C6 -0.501 0.003 -0.268
C7 -0.494 -0.168 -1.651
C8 0.022 0.823 -2.478
C9 0.535 1.993 -1.926
C10 0.533 2.168 -0.548
C11 0.019 1.173 0.280
H12 1.425 -3.023 1.838
H13 -1.279 -0.666 1.612
H14 -1.924 -1.526 0.202
H15 -0.891 -1.080 -2.077
H16 0.020 0.684 -3.549
H17 0.931 2.765 -2.570
H18 0.927 3.076 -0.115
H19 0.018 1.310 1.353

Bonds of each atom but hydrogen, with their lengths:
N1: C2 1.157
C2: N1 1.157, C3 1.454
C3: C2 1.454, N4 1.270, H12 1.082
N4: C3 1.270, C5 1.462
C5: N4 1.462, C6 1.507, H13 1.094, H14 1.088
C6: C5 1.507, C7 1.394, C11 1.393
C7: C6 1.394, C8 1.390, H15 1.082
C8: C7 1.390, C9 1.392, H16 1.080
C9: C8 1.392, C10 1.389, H17 1.081
C10: C9 1.389, C11 1.393, H18 1.080
C11: C6 1.393, C10 1.393, H19 1.082

Double bond: C3=N4
Triple bond: N1#C2
Aromatic bonds: C6:C7, C6:C11, C7:C8, C8:C9, C9:C10, C10:C11

SMILES: N#C/C=N\Cc1ccccc1